## Vibrations (calculated, gas phase, harmonic)

### CN[C@@H](C)[C@@H]1CCN(C(=O)Oc2cncnn2)C1, C11H17N5O2

Vibrational wavenumbers, cm⁻¹: 20, 33, 49, 61, 64, 88, 121, 128, 156, 175, 196, 219, 236, 247, 283, 310, 354, 390, 397, 407, 412, 486, 516, 561, 605, 631, 669, 744, 764, 769, 776, 843, 856, 873, 889, 903, 929, 962, 973, 989, 995, 1032, 1046, 1065, 1068, 1107, 1128, 1132, 1148, 1171, 1176, 1186, 1201, 1211, 1219, 1239, 1257, 1276, 1303, 1305, 1315, 1353, 1360, 1366, 1381, 1406, 1409, 1418, 1434, 1460, 1467, 1486, 1498, 1500, 1503, 1517, 1522, 1529, 1534, 1574, 1608, 1795, 2992, 3000, 3015, 3031, 3038, 3044, 3048, 3079, 3106, 3116, 3122, 3125, 3126, 3141, 3213, 3216, 3503
Zero-point energy: 764 kJ/mol
Entropy at 298.15 K (vibrations below 60 cm^-1 counted as 60): 566.0 J/(mol K)
Rotational constants (GHz): 0.934, 0.176, 0.154

### CN[C@@H](C)N(C(F)(F)F)S(=O)(=O)c1nnns1, C5H8F3N5O2S2

Vibrational wavenumbers, cm⁻¹: 29, 31, 48, 64, 75, 100, 147, 154, 187, 190, 204, 240, 252, 291, 307, 310, 334, 356, 387, 411, 466, 498, 542, 560, 582, 589, 617, 628, 657, 665, 683, 743, 780, 912, 923, 988, 1025, 1037, 1082, 1088, 1127, 1143, 1163, 1191, 1217, 1222, 1242, 1251, 1261, 1287, 1382, 1422, 1424, 1438, 1453, 1468, 1489, 1504, 1511, 1515, 1529, 2999, 3056, 3072, 3091, 3134, 3139, 3163, 3579
Zero-point energy: 435 kJ/mol
Entropy at 298.15 K (vibrations below 60 cm^-1 counted as 60): 552.3 J/(mol K)
Rotational constants (GHz): 0.696, 0.300, 0.294

### CN[C@@H](C)N(C)[C@@H]1CCCS[C@@H]1C(=O)OC, C11H22N2O2S

Vibrational wavenumbers, cm⁻¹: 31, 45, 46, 92, 96, 121, 147, 148, 166, 188, 197, 210, 225, 243, 251, 252, 278, 323, 345, 358, 368, 382, 426, 448, 473, 515, 556, 623, 692, 729, 745, 764, 796, 813, 872, 881, 904, 927, 948, 958, 992, 1040, 1065, 1072, 1076, 1083, 1094, 1128, 1146, 1154, 1159, 1178, 1184, 1195, 1203, 1225, 1230, 1238, 1276, 1289, 1292, 1326, 1336, 1359, 1375, 1388, 1396, 1409, 1411, 1423, 1446, 1454, 1469, 1477, 1479, 1485, 1494, 1495, 1496, 1504, 1505, 1508, 1518, 1528, 1531, 1784, 2919, 2962, 2976, 3024, 3028, 3037, 3053, 3060, 3064, 3074, 3090, 3091, 3105, 3109, 3120, 3120, 3128, 3134, 3144, 3146, 3179, 3541
Zero-point energy: 877 kJ/mol
Entropy at 298.15 K (vibrations below 60 cm^-1 counted as 60): 565.9 J/(mol K)
Rotational constants (GHz): 0.610, 0.396, 0.298

### CN[C@@H](C)N(C)[C@H]1CCCS[C@@H]1C(=O)OC, C11H22N2O2S

Vibrational wavenumbers, cm⁻¹: 32, 48, 51, 66, 94, 107, 129, 146, 161, 186, 199, 209, 227, 232, 242, 247, 255, 294, 303, 343, 360, 375, 407, 434, 516, 543, 587, 607, 685, 710, 736, 770, 773, 819, 843, 895, 906, 920, 944, 957, 1009, 1045, 1060, 1075, 1079, 1095, 1106, 1120, 1132, 1151, 1173, 1178, 1185, 1192, 1197, 1213, 1220, 1228, 1263, 1274, 1283, 1313, 1338, 1354, 1362, 1371, 1397, 1407, 1414, 1438, 1459, 1461, 1478, 1480, 1485, 1486, 1495, 1496, 1497, 1500, 1504, 1508, 1510, 1524, 1527, 1785, 2978, 2986, 3031, 3038, 3043, 3053, 3059, 3064, 3065, 3070, 3079, 3084, 3102, 3112, 3116, 3119, 3120, 3121, 3128, 3148, 3179, 3512
Zero-point energy: 876 kJ/mol
Entropy at 298.15 K (vibrations below 60 cm^-1 counted as 60): 575.2 J/(mol K)
Rotational constants (GHz): 0.588, 0.367, 0.280

### CN[C@@H](C)OC(=O)[C@@H](C)[C@@]1(/C=N\c2ncn[nH]2)CCN(CO)C1, C14H24N6O3

Vibrational wavenumbers, cm⁻¹: 15, 23, 34, 48, 57, 63, 74, 78, 110, 123, 139, 146, 155, 183, 195, 225, 228, 242, 246, 254, 268, 271, 296, 315, 338, 351, 375, 404, 420, 452, 481, 493, 525, 536, 568, 595, 631, 666, 690, 709, 733, 742, 763, 784, 796, 846, 856, 900, 902, 914, 929, 935, 963, 975, 1001, 1017, 1034, 1042, 1051, 1055, 1072, 1076, 1087, 1104, 1115, 1124, 1129, 1152, 1159, 1166, 1187, 1197, 1211, 1215, 1239, 1254, 1260, 1282, 1288, 1294, 1301, 1308, 1336, 1347, 1359, 1366, 1378, 1391, 1393, 1397, 1407, 1418, 1420, 1446, 1454, 1462, 1489, 1493, 1494, 1500, 1502, 1505, 1507, 1517, 1519, 1525, 1536, 1540, 1567, 1708, 1763, 2928, 2932, 2975, 3015, 3037, 3042, 3052, 3081, 3091, 3093, 3101, 3106, 3116, 3128, 3131, 3133, 3139, 3140, 3142, 3146, 3270, 3541, 3671, 3825
Zero-point energy: 1047 kJ/mol
Entropy at 298.15 K (vibrations below 60 cm^-1 counted as 60): 677.3 J/(mol K)
Rotational constants (GHz): 0.336, 0.198, 0.145

### CN[C@@H](C)O[C@@H]1C[C@@H]1/C=N\c1nccs1, C10H15N3OS

Vibrational wavenumbers, cm⁻¹: 19, 21, 35, 54, 93, 124, 136, 169, 204, 220, 229, 257, 275, 303, 373, 424, 470, 475, 522, 544, 564, 585, 618, 675, 728, 740, 762, 773, 822, 853, 865, 888, 901, 903, 920, 976, 1018, 1022, 1050, 1058, 1078, 1090, 1111, 1134, 1156, 1160, 1181, 1194, 1203, 1218, 1246, 1284, 1349, 1352, 1365, 1378, 1412, 1422, 1423, 1458, 1472, 1489, 1490, 1498, 1500, 1515, 1527, 1537, 1686, 3015, 3020, 3048, 3086, 3125, 3127, 3132, 3142, 3142, 3143, 3227, 3227, 3243, 3264, 3537
Zero-point energy: 646 kJ/mol
Entropy at 298.15 K (vibrations below 60 cm^-1 counted as 60): 523.7 J/(mol K)
Rotational constants (GHz): 1.417, 0.205, 0.195